# Enthalpies of isomers (computed, gas phase, 298.15 K, ±0.9 kJ/mol)

## C16H21ClO

isomer,relative enthalpy (kJ/mol)
CC[C@@H]1CCC[C@H](C(=O)Cc2cccc(Cl)c2)C1,0
CC[C@@H]1CCC[C@@H](C(=O)Cc2cccc(Cl)c2)C1,2

## C8H8O

isomer,relative enthalpy (kJ/mol)
C=C(C=O)/C=C/C#CC,0
C=C(C=O)/C=C\C#CC,1

## C9H13NS

isomer,relative enthalpy (kJ/mol)
C=C[C@@H](C#N)C[C@@H](C=C)SC,0
C=C[C@@H](C#N)C[C@H](C=C)SC,2